Computed tautomeric equilibria (gas phase, 298.15 K, ±0.5 kcal/mol):

tautomer A: tautomer B, ΔH (A to B) (kcal/mol), ΔG (A to B) (kcal/mol), B at equilibrium (%)
NC(O)=COC(O)=C(O)c1ccccc1: NC(=O)COC(=O)C(O)c1ccccc1, -49.3, -49.3, >99
NC(=O)COC(O)C(=O)c1ccccc1: NC(=O)COC(=O)C(O)c1ccccc1, -11.7, -11.5, >99
N=C(O)COC(=O)C(O)c1ccccc1: NC(=O)COC(=O)C(O)c1ccccc1, -12.7, -13.0, >99
N=C(O)COC(O)=C(O)c1ccccc1: NC(=O)COC(=O)C(O)c1ccccc1, -38.4, -38.3, >99
NC=C(O)C(O)OCBr: NCC(O)C(=O)OCBr, -16.0, -16.1, >99
N=CC(O)C(O)OCBr: NCC(O)C(=O)OCBr, -15.3, -15.8, >99
NCC(O)=C(O)OCBr: NCC(O)C(=O)OCBr, -19.8, -20.2, >99
NCC(=O)C(O)OCBr: NCC(O)C(=O)OCBr, -9.9, -9.5, >99